Relaxed molecules: calculated positions (Å); atoms in the order of the SMILES, hydrogens last

# NC[C@@H](CCl)CC(N)=O

Positions:
N1 1.86 -0.34 -0.50
C2 1.02 -1.10 0.41
C3 -0.45 -0.77 0.19
C4 -1.33 -1.47 1.21
Cl5 -1.07 -0.86 2.88
C6 -0.69 0.74 0.15
C7 -0.35 1.33 -1.20
N8 0.02 2.64 -1.18
O9 -0.48 0.71 -2.24
H10 1.65 -0.55 -1.46
H11 2.84 -0.56 -0.35
H12 1.29 -0.84 1.43
H13 1.14 -2.19 0.32
H14 -0.76 -1.16 -0.78
H15 -2.38 -1.31 0.99
H16 -1.13 -2.53 1.24
H17 -1.75 0.95 0.32
H18 -0.13 1.24 0.95
H19 0.33 3.03 -2.05
H20 0.36 3.04 -0.33

Double bond: C7=O9

# O=C(/C=C\Br)OCC1CCC1

Positions:
O1 -0.26 -3.14 -0.81
C2 -0.25 -2.36 0.11
C3 -0.40 -2.82 1.51
C4 -0.42 -2.13 2.65
Br5 -0.25 -0.28 2.90
O6 -0.11 -1.05 -0.03
C7 0.04 -0.59 -1.39
C8 0.19 0.91 -1.35
C9 -0.86 1.76 -0.61
C10 0.29 2.69 -0.14
C11 1.28 1.54 -0.45
H12 -0.52 -3.89 1.59
H13 -0.54 -2.64 3.59
H14 -0.84 -0.89 -1.95
H15 0.91 -1.08 -1.83
H16 0.31 1.26 -2.38
H17 -1.66 2.20 -1.20
H18 -1.28 1.21 0.23
H19 0.25 3.06 0.88
H20 0.43 3.52 -0.82
H21 1.45 0.92 0.43
H22 2.23 1.80 -0.91

Double bonds: O1=C2, C3=C4

# C=C[C@@H](S/C=C/C(F)(F)F)c1ccc(Cl)cc1

Positions:
C1 1.04 2.04 1.20
C2 0.49 1.57 0.09
C3 0.03 0.16 -0.16
S4 0.29 -1.01 1.21
C5 2.00 -1.32 1.16
C6 2.93 -0.74 0.39
C7 4.35 -1.16 0.45
F8 4.57 -2.15 1.32
F9 5.15 -0.14 0.79
F10 4.78 -1.58 -0.75
C11 -1.45 0.10 -0.47
C12 -1.92 -0.74 -1.48
C13 -3.28 -0.83 -1.76
C14 -4.17 -0.07 -1.01
Cl15 -5.86 -0.17 -1.35
C16 -3.73 0.76 0.00
C17 -2.36 0.84 0.26
H18 1.33 3.07 1.28
H19 1.20 1.40 2.06
H20 0.34 2.23 -0.76
H21 0.57 -0.26 -1.01
H22 2.28 -2.10 1.84
H23 2.72 0.07 -0.29
H24 -1.22 -1.33 -2.06
H25 -3.65 -1.47 -2.55
H26 -4.44 1.34 0.57
H27 -2.01 1.50 1.05

Double bonds: C1=C2, C5=C6
Aromatic bonds: C11:C12, C11:C17, C12:C13, C13:C14, C14:C16, C16:C17

# C/C(=C\[Si](C)(C)C)CCl

Positions:
C1 0.49 2.16 0.43
C2 1.35 0.94 0.51
C3 0.94 -0.31 0.21
Si4 -0.76 -0.86 -0.37
C5 -0.67 -2.72 -0.56
C6 -1.18 -0.09 -2.02
C7 -2.07 -0.44 0.89
C8 2.77 1.17 0.93
Cl9 2.86 1.79 2.62
H10 0.41 2.63 1.42
H11 0.94 2.90 -0.23
H12 -0.51 1.94 0.07
H13 1.68 -1.09 0.32
H14 -0.42 -3.19 0.39
H15 0.08 -3.01 -1.29
H16 -1.63 -3.12 -0.89
H17 -2.16 -0.44 -2.36
H18 -1.21 0.99 -1.98
H19 -0.44 -0.37 -2.78
H20 -1.82 -0.86 1.87
H21 -3.03 -0.86 0.59
H22 -2.20 0.64 1.02
H23 3.24 1.94 0.32
H24 3.35 0.26 0.90

Double bond: C2=C3